Isomers (computed, gas phase, 298.15 K)

C12H12O3 (±1 kJ/mol)

{"isomer": "COC(=O)/C=C\\c1cccc(C(C)=O)c1", "relative_enthalpy_kj_per_mol": 17}
{"isomer": "COC(=O)/C=C/c1cccc(C(C)=O)c1", "relative_enthalpy_kj_per_mol": 0}

C9H13NO3 (±1 kJ/mol)

{"isomer": "CC(=O)N/C=C/[C@H]1C[C@H]1OC(C)=O", "relative_enthalpy_kj_per_mol": 27}
{"isomer": "CC(=O)N/C=C/[C@H]1C[C@@H]1OC(C)=O", "relative_enthalpy_kj_per_mol": 24}
{"isomer": "CC(=O)N/C=C\\[C@H]1C[C@H]1OC(C)=O", "relative_enthalpy_kj_per_mol": 11}
{"isomer": "CC(=O)N/C=C\\[C@H]1C[C@@H]1OC(C)=O", "relative_enthalpy_kj_per_mol": 0}

C14H19F3O2 (±3 kJ/mol)

{"isomer": "C#C[C@H]1C[C@H]2C[C@H](C)C[C@@H]2[C@@H](OC(F)(F)F)[C@@H]1CO", "relative_enthalpy_kj_per_mol": 57}
{"isomer": "C[C@H](F)[C@@](C)(CCO)OCc1ccccc1C(F)F", "relative_enthalpy_kj_per_mol": 0}

C5H6ClNO3 (±0.8 kJ/mol)

{"isomer": "NC(=O)[C@H]1C[C@@H](Cl)OC1=O", "relative_enthalpy_kj_per_mol": 5}
{"isomer": "NC(=O)[C@H]1C[C@H](Cl)OC1=O", "relative_enthalpy_kj_per_mol": 0}

C8H11NOS2 (±2 kJ/mol)

{"isomer": "C/N=C(\\Cc1cccs1)[S@](C)=O", "relative_enthalpy_kj_per_mol": 138}
{"isomer": "COCSSCc1ccncc1", "relative_enthalpy_kj_per_mol": 49}
{"isomer": "CSCOC(=N)Cc1cccs1", "relative_enthalpy_kj_per_mol": 46}
{"isomer": "CSCC(=N)OCc1cccs1", "relative_enthalpy_kj_per_mol": 44}
{"isomer": "OCCSSCc1ccncc1", "relative_enthalpy_kj_per_mol": 5}
{"isomer": "NCCC(=O)SCc1cccs1", "relative_enthalpy_kj_per_mol": 0}

C7H9ClO2 (±0.8 kJ/mol)

{"isomer": "C=C(/C=C\\OC(C)=O)CCl", "relative_enthalpy_kj_per_mol": 2}
{"isomer": "C=C(/C=C/OC(C)=O)CCl", "relative_enthalpy_kj_per_mol": 0}

C12H13FO2 (±1 kJ/mol)

{"isomer": "O=C(/C=C(/O)Cc1ccccc1)CCF", "relative_enthalpy_kj_per_mol": 40}
{"isomer": "O=C(/C=C(\\O)Cc1ccccc1)CCF", "relative_enthalpy_kj_per_mol": 0}

C6H8O3 (±0.8 kJ/mol)

{"isomer": "O=C(/C=C\\CO)[C@H]1CO1", "relative_enthalpy_kj_per_mol": 2}
{"isomer": "O=C(/C=C/CO)[C@H]1CO1", "relative_enthalpy_kj_per_mol": 0}